**Computed reaction enthalpies from bond strengths (isolated molecules, 298.15 K, bond dissociation enthalpies in kJ/mol, from a machine-learned potential, ±2 kJ/mol)**

CC1CC(C(C)C)CCC1=O + OO (hydrogen peroxide) -> O (water) + CC(C)C1CCC(=O)C(CO)C1; broken H-C in CC1CC(C(C)C)CCC1=O 427, O-O in OO (hydrogen peroxide) 210; formed H-O in O (water) 496, C-O in CC(C)C1CCC(=O)C(CO)C1 405; ΔH 637 - 901 = -264 kJ/mol